Conformers, calculated (gas phase, atoms numbered as in the SMILES, hydrogens last, from a machine-learned potential, ±0.1 kcal/mol):

**O=C1NC(=O)[C@H](C2CCC2)[C@@H]1CO**

{"conformer": "1", "shape": "C4-C6-C7-C8 168°; C6-C11-C12-O13 177°; C11-C12-O13-H26 49°; hydrogen bond O13-H···O1 2.10 Å", "energy_above_the_lowest_kcal_per_mol": 0.00}
{"conformer": "2", "shape": "C4-C6-C7-C8 62°; C6-C11-C12-O13 175°; C11-C12-O13-H26 50°; hydrogen bond O13-H···O1 2.10 Å", "energy_above_the_lowest_kcal_per_mol": 0.30}
{"conformer": "3", "shape": "C4-C6-C7-C8 55°; C6-C11-C12-O13 174°; C11-C12-O13-H26 55°; hydrogen bond O13-H···O1 2.09 Å", "energy_above_the_lowest_kcal_per_mol": 0.63}
{"conformer": "4", "shape": "C4-C6-C7-C8 -45°; C6-C11-C12-O13 67°; C11-C12-O13-H26 174°", "energy_above_the_lowest_kcal_per_mol": 1.05}
{"conformer": "5", "shape": "C4-C6-C7-C8 74°; C6-C11-C12-O13 -58°; C11-C12-O13-H26 -167°", "energy_above_the_lowest_kcal_per_mol": 1.55}

**O=C1NC(=O)[C@H](C2CCC2)[C@@H]1Cl**

{"conformer": "1", "shape": "C4-C6-C7-C8 175°", "energy_above_the_lowest_kcal_per_mol": 0.00}
{"conformer": "2", "shape": "C4-C6-C7-C8 -48°", "energy_above_the_lowest_kcal_per_mol": 0.31}
{"conformer": "3", "shape": "C4-C6-C7-C8 -39°", "energy_above_the_lowest_kcal_per_mol": 0.73}
{"conformer": "4", "shape": "C4-C6-C7-C8 -166°", "energy_above_the_lowest_kcal_per_mol": 2.95}

**O=C1NC(=O)[C@H](C2CCC2)[C@H]1c1ccccc1**

{"conformer": "1", "shape": "C4-C6-C7-C8 69°; C6-C11-C12-C13 68°", "energy_above_the_lowest_kcal_per_mol": 0.00}
{"conformer": "2", "shape": "C4-C6-C7-C8 -49°; C6-C11-C12-C13 -104°", "energy_above_the_lowest_kcal_per_mol": 0.19}
{"conformer": "3", "shape": "C4-C6-C7-C8 -65°; C6-C11-C12-C13 -120°", "energy_above_the_lowest_kcal_per_mol": 0.20}
{"conformer": "4", "shape": "C4-C6-C7-C8 172°; C6-C11-C12-C13 -119°", "energy_above_the_lowest_kcal_per_mol": 0.69}
{"conformer": "5", "shape": "C4-C6-C7-C8 -169°; C6-C11-C12-C13 -3°", "energy_above_the_lowest_kcal_per_mol": 0.93}